# Reaction enthalpies from bond strengths, computed (gas phase, 298.15 K, bond dissociation enthalpies in kJ/mol, machine-learned potential, ±2 kJ/mol)

CSc1cncc(Br)c1 + hydrogen, [H][H] -> 3-bromopyridine, Brc1cccnc1 + methanethiol, CS; broken C-S in CSc1cncc(Br)c1 361.1, H-H in hydrogen, [H][H] 435.4; formed C-H in 3-bromopyridine, Brc1cccnc1 473.3, S-H in methanethiol, CS 360.3; ΔH 796.5 - 833.6 = -37.1 kJ/mol